# Geometry, calculated (isolated molecules, Å, at the energy minimum)

## CC(=O)[C@@H]1CC[C@H]2CCCC[C@H]21, C11H18O

30
CC(=O)[C@@H]1CC[C@H]2CCCC[C@H]21 C11H18O
H -1.089 0.059 1.625
C -1.304 0.939 -1.082
H 1.374 0.106 2.108
C 0.904 -0.719 1.569
C -0.176 2.317 0.720
H 0.802 0.945 -0.552
H 0.849 -3.254 0.476
O -0.566 2.414 1.863
H -2.000 1.770 -0.962
H -0.131 3.543 -1.048
H 1.392 3.438 -0.181
H 0.411 -1.164 -1.702
H 1.925 -2.948 -0.877
C 1.893 -1.380 0.613
H 0.080 4.432 0.488
C -0.356 -0.224 0.866
H -1.490 -2.043 0.509
C -0.998 -1.256 -0.069
C 0.036 -1.906 -0.989
C -0.156 1.001 -0.029
C -2.009 -0.412 -0.843
H -0.900 1.006 -2.091
H -2.900 -0.260 -0.232
H -2.324 -0.882 -1.775
H 2.732 -1.791 1.176
C 0.311 3.519 -0.052
C 1.211 -2.474 -0.202
H 0.612 -1.454 2.325
H -0.448 -2.686 -1.580
H 2.314 -0.637 -0.071

Rotational constants (GHz): 1.487, 0.719, 0.594

## CC(=O)[C@@H]1CC[C@@H]2CCCN[C@@H]2CC1, C12H21NO

35
CC(=O)[C@@H]1CC[C@@H]2CCCN[C@@H]2CC1 C12H21NO
C -0.599 -3.147 0.289
H -1.904 -2.763 -1.208
C -1.635 -0.435 0.243
H 1.124 -0.737 -0.087
H -1.346 -0.697 -1.861
H 0.466 -2.981 0.467
C 0.599 -0.602 -1.035
H 4.191 2.642 -0.205
H -0.188 -0.884 1.796
H -2.687 -0.695 0.072
H 1.648 0.943 -2.114
C -1.578 1.096 0.324
H 2.915 3.875 -0.319
N -0.951 -2.508 -0.978
H -1.910 1.526 -0.626
C 3.179 2.841 -0.544
H 3.111 2.722 -1.625
H 1.075 -1.268 -1.755
H -2.454 -2.866 1.335
C -0.864 -1.041 -0.941
H -2.318 1.402 1.067
H 0.605 2.873 -0.870
C -1.398 -2.615 1.473
C 0.784 1.906 -0.392
C 2.203 1.931 0.157
H -1.831 -0.690 2.375
C 0.742 0.845 -1.510
H -1.068 -3.094 2.397
C -1.232 -1.103 1.560
H 0.235 1.071 1.495
H -0.738 -4.221 0.172
C -0.230 1.694 0.734
H -0.086 1.083 -2.182
H -0.403 2.662 1.209
O 2.544 1.234 1.090

Rotational constants (GHz): 1.289, 0.427, 0.413

## CC(=O)[C@@H]1CC[C@@H]2CCCN[C@H]2CC1, C12H21NO

35
CC(=O)[C@@H]1CC[C@@H]2CCCN[C@H]2CC1 C12H21NO
C 2.129 -2.714 0.007
H -2.818 -0.426 -0.021
H -0.871 0.084 -1.716
C -0.872 -0.648 -0.904
H 0.281 -2.927 -0.809
H 0.872 1.669 -0.665
H 3.856 -2.128 1.143
H 3.009 0.205 1.630
C 2.795 -1.878 1.087
H -3.264 0.758 -2.043
H 1.207 -0.734 -1.401
C -0.440 1.901 1.042
H -0.425 1.605 2.094
H -2.553 1.629 1.109
H -1.290 -1.563 -1.330
C -3.374 1.724 -1.548
H -3.619 2.476 -2.291
O -1.353 2.947 -1.347
H 3.154 -0.106 -0.094
H -1.550 -0.654 1.153
C -1.790 -0.150 0.216
C 1.124 -0.067 0.617
C 0.580 -0.939 -0.515
H -4.183 1.628 -0.824
H 2.187 -3.774 0.253
C -1.734 1.375 0.425
H 2.668 -2.559 -0.941
H 0.610 -0.381 1.532
C -2.076 2.098 -0.871
N 0.722 -2.339 -0.114
C 2.604 -0.391 0.810
H -0.473 2.990 1.015
H 2.344 -2.126 2.050
H 1.680 1.992 0.850
C 0.863 1.423 0.400

Rotational constants (GHz): 1.473, 0.421, 0.368

## CC(=O)[C@@H]1CC[C@H]2CCCN[C@@H]2CC1, C12H21NO

35
CC(=O)[C@@H]1CC[C@H]2CCCN[C@@H]2CC1 C12H21NO
H 1.738 -0.812 1.821
H 0.985 -2.816 1.400
C -0.593 1.703 -0.337
C 1.013 -0.293 1.188
H -2.132 -3.249 -0.325
H 0.032 4.740 0.237
C -0.036 -3.625 -0.165
H -1.023 2.574 -0.833
H 2.230 0.618 -0.322
H 0.193 -0.002 1.847
C 0.782 2.100 0.233
H -1.271 1.457 0.487
O 0.993 2.757 2.530
H -0.288 -1.980 -2.401
H 0.818 -3.770 -0.845
N 0.214 -2.559 0.797
C -1.264 -3.278 -0.987
C 1.699 0.930 0.580
H -0.082 4.967 2.006
H 0.328 0.545 -1.927
H -1.416 0.631 -1.995
H 2.452 1.302 1.274
H 1.335 -1.422 -0.595
C -1.085 -1.918 -1.651
H -1.443 -4.051 -1.736
H -1.532 -0.774 0.099
C -0.238 4.275 1.184
C -0.717 -0.842 -0.631
C -0.575 0.520 -1.308
C 0.522 -1.289 0.145
H 1.280 2.712 -0.528
H -1.298 4.021 1.132
C 0.565 3.018 1.427
H -1.996 -1.629 -2.181
H -0.189 -4.557 0.380

Rotational constants (GHz): 1.579, 0.375, 0.328

## CC(=O)[C@@H]1CC[C@H]2CCCN[C@H]2CC1, C12H21NO

35
CC(=O)[C@@H]1CC[C@H]2CCCN[C@H]2CC1 C12H21NO
H -0.189 -0.371 -2.753
H -0.664 1.383 -1.312
H -2.097 -3.456 -3.438
C -1.657 0.393 0.306
H 2.224 -0.956 0.023
N -0.040 2.116 0.936
H 1.440 0.459 -0.650
H -2.000 -0.617 0.534
C -1.245 -2.880 -3.091
H 1.146 3.654 1.676
H -0.936 0.752 2.278
H 1.303 0.257 3.260
C -0.522 0.773 1.256
H -0.834 2.739 0.851
C 1.252 -0.478 -0.123
C -1.325 0.527 -1.182
C -1.725 -1.724 -2.247
C 0.662 -0.200 1.262
C -0.683 -0.697 -1.831
H 2.589 -0.351 2.229
H -2.243 0.740 -1.728
H -2.501 1.051 0.529
O -2.886 -1.639 -1.907
H 2.816 2.104 2.729
C 0.382 -1.408 -0.971
H 0.285 -1.154 1.647
H 1.016 -2.000 -1.632
C 1.718 0.307 2.249
H 0.438 2.641 2.944
H -0.111 -2.122 -0.303
H -0.663 -2.518 -3.938
H -0.591 -3.523 -2.502
H 2.630 1.819 1.000
C 0.886 2.628 1.937
C 2.123 1.749 1.964

Rotational constants (GHz): 1.603, 0.398, 0.354

## CC(=O)[C@@H]1CC[C@@H]2CCN[C@@H]2[C@@H]1N[C@@H]1C[C@@H]2CSC[C@@H]2N1, C16H27N3OS

48
CC(=O)[C@@H]1CC[C@@H]2CCN[C@@H]2[C@@H]1N[C@@H]1C[C@@H]2CSC[C@@H]2N1 C16H27N3OS
N -0.758 -0.116 -0.397
H 0.558 2.676 -3.767
H 1.679 -0.714 0.533
H 0.851 0.986 -3.369
C -4.118 -2.679 1.793
H 4.068 1.430 -1.595
H 3.755 -0.759 -2.535
C 3.943 0.642 -0.851
H -1.615 0.393 -0.586
C -1.862 -1.895 2.581
C 0.314 0.814 -0.041
H 0.231 1.109 1.012
O -1.832 1.973 -2.080
H -4.410 -3.540 2.394
C 1.570 2.777 -1.102
H -2.552 -0.586 4.181
C -2.863 -1.484 3.651
H 3.205 0.828 1.185
N -1.266 -0.727 1.927
H 1.379 -1.116 -1.777
H 3.400 3.129 -0.002
H -4.738 -2.653 0.899
C -0.618 1.940 -2.151
H -0.658 1.465 -4.220
H 3.624 -1.498 -0.927
H -2.070 -2.672 -0.659
H -1.996 -0.018 1.864
C 3.380 -0.607 -1.524
H 4.910 0.468 -0.385
H -3.017 -2.286 4.372
H -2.273 -3.742 1.456
C 2.490 2.532 0.088
C 1.665 0.131 -0.170
H 1.437 3.845 -1.276
H -3.038 -1.295 -0.114
C 2.861 1.051 0.175
S -4.409 -1.174 2.761
H 2.039 2.360 -1.993
C -2.243 -1.991 0.173
H 1.993 2.852 1.007
H -1.062 -2.494 3.020
H -0.136 -1.829 0.586
H -0.412 2.801 -0.278
C -2.618 -2.707 1.474
N 1.950 -0.317 -1.530
C 0.075 1.744 -3.470
C -1.010 -1.171 0.543
C 0.201 2.124 -0.877

Rotational constants (GHz): 0.528, 0.154, 0.141